## Computed bonds broken and formed (gas phase, 298.15 K, bond dissociation enthalpies in kcal/mol, ±0.6 kcal/mol)

NC(=O)c1cccc2cc(Br)[nH]c12 + water, O -> hydroxylamine, NO + O=Cc1cccc2cc(Br)[nH]c12
Broken: N-C in NC(=O)c1cccc2cc(Br)[nH]c12 99.7, O-H in water, O 118.6
Formed: N-O in hydroxylamine, NO 63.6, C-H in O=Cc1cccc2cc(Br)[nH]c12 92.5
ΔH = 218.3 - 156.1 = 62.2 kcal/mol